Bond strengths of C#CCC1CCC(c2ccco2)C1=O (calculated, isolated molecules, 298.15 K, machine-learned potential, ±2 kJ/mol)

| bond | radicals formed | bond dissociation enthalpy (kJ/mol) |
| --- | --- | --- |
| C-H | [C]#CCC1CCC(c2ccco2)C1=O + [H] | 556.3 |
| C-C | [C]#C + [CH2]C1CCC(c2ccco2)C1=O | 524.3 |
| C-H | C#CCC1CCC(c2[c]cco2)C1=O + [H] | 502.0 |
| C-H | C#CCC1CCC(c2c[c]co2)C1=O + [H] | 500.9 |
| C-H | C#CCC1CCC(c2cc[c]o2)C1=O + [H] | 500.9 |
| C-C | C#CCC1CC[CH]C1=O + [c]1ccco1 | 428.7 |
| C-H | C#CCC1C[CH]C(c2ccco2)C1=O + [H] | 418.4 |
| C-H | C#CCC1[CH]CC(c2ccco2)C1=O + [H] | 416.3 |
| C-H | C#C[CH]C1CCC(c2ccco2)C1=O + [H] | 373.6 |
| C-H | C#CC[C]1CCC(c2ccco2)C1=O + [H] | 370.7 |
| C-H | C#CCC1CC[C](c2ccco2)C1=O + [H] | 313.2 |
| C-C | C#C[CH2] + O=C1[CH]CCC1c1ccco1 | 295.3 |